A relaxed molecule, calculated positions (Å). Atoms in the order of the SMILES, hydrogens last

22
C10H11N
C -1.834 0.897 3.555
C -1.105 0.829 2.436
C 0.095 1.649 2.271
N 0.903 1.670 1.281
C 0.723 0.765 0.212
C 0.870 -0.610 0.386
C 0.752 -1.468 -0.702
C 0.478 -0.984 -1.979
C 0.317 -1.916 -3.146
C 0.346 0.396 -2.140
C 0.482 1.266 -1.066
H -1.544 1.548 4.369
H -2.732 0.311 3.681
H -1.396 0.178 1.622
H 0.307 2.343 3.083
H 1.094 -0.999 1.370
H 0.878 -2.532 -0.552
H 0.858 -2.846 -2.982
H 0.689 -1.464 -4.064
H -0.733 -2.167 -3.305
H 0.147 0.799 -3.126
H 0.402 2.335 -1.206

Bonds of each atom but hydrogen, with their lengths:
C1: C2 1.337, H12 1.082, H13 1.080
C2: C1 1.337, C3 1.463, H14 1.082
C3: C2 1.463, N4 1.278, H15 1.089
N4: C3 1.278, C5 1.412
C5: N4 1.412, C6 1.394, C11 1.394
C6: C5 1.394, C7 1.391, H16 1.082
C7: C6 1.391, C8 1.393, H17 1.082
C8: C7 1.393, C9 1.502, C10 1.396
C9: C8 1.502, H18 1.088, H19 1.089, H20 1.091
C10: C8 1.396, C11 1.389, H21 1.084
C11: C5 1.394, C10 1.389, H22 1.081

Double bonds: C1=C2, C3=N4
Aromatic bonds: C5:C6, C5:C11, C6:C7, C7:C8, C8:C10, C10:C11

SMILES: C=C/C=N\c1ccc(C)cc1